## Bonds broken and formed, calculated (gas phase, 298.15 K, bond dissociation enthalpies in kcal/mol, machine-learned potential, ±0.5 kcal/mol)

C#CCOC(=O)CC + Br (hydrogen bromide) -> CBr (bromomethane) + C#CCOC(C)=O
Broken: C-C in C#CCOC(=O)CC 86.7, Br-H in Br (hydrogen bromide) 87.2
Formed: C-Br in CBr (bromomethane) 70.2, C-H in C#CCOC(C)=O 98.6
ΔH = 173.9 - 168.8 = 5.1 kcal/mol

COC(C)=NCC1CC1 + Cl (hydrogen chloride) -> ClCC1CC1 (chloromethylcyclopropane) + COC(C)=N
Broken: C-N in COC(C)=NCC1CC1 77.4, Cl-H in Cl (hydrogen chloride) 103.0
Formed: C-Cl in ClCC1CC1 (chloromethylcyclopropane) 82.3, N-H in COC(C)=N 98.2
ΔH = 180.4 - 180.5 = -0.1 kcal/mol

NCOCF + N (ammonia) -> NF + COCN
Broken: F-C in NCOCF 115.8, N-H in N (ammonia) 107.2
Formed: F-N in NF 69.7, C-H in COCN 95.9
ΔH = 223.0 - 165.6 = 57.4 kcal/mol